# Bond strengths (computed, gas phase, 298.15 K, from a machine-learned potential, ±0.5 kcal/mol)

## CCc1cncc(CC)c1

{"bond": "C-H", "radicals_formed": "CCc1[c]c(CC)cnc1 + hydrogen atom, [H]", "bond_dissociation_enthalpy_kcal_per_mol": 111.5}
{"bond": "C-H", "radicals_formed": "CCc1[c]ncc(CC)c1 + hydrogen atom, [H]", "bond_dissociation_enthalpy_kcal_per_mol": 106.9}
{"bond": "C-C", "radicals_formed": "ethyl radical, [CH2]C + CCc1c[c]cnc1", "bond_dissociation_enthalpy_kcal_per_mol": 102.6}
{"bond": "C-H", "radicals_formed": "[CH2]Cc1cncc(CC)c1 + hydrogen atom, [H]", "bond_dissociation_enthalpy_kcal_per_mol": 101.6}
{"bond": "C-H", "radicals_formed": "C[CH]c1cncc(CC)c1 + hydrogen atom, [H]", "bond_dissociation_enthalpy_kcal_per_mol": 87.4}
{"bond": "C-C", "radicals_formed": "methyl radical, [CH3] + [CH2]c1cncc(CC)c1", "bond_dissociation_enthalpy_kcal_per_mol": 77.8}

## CCc1cncc(CN)c1

{"bond": "C-H", "radicals_formed": "CCc1[c]c(CN)cnc1 + hydrogen atom, [H]", "bond_dissociation_enthalpy_kcal_per_mol": 111.8}
{"bond": "C-H", "radicals_formed": "CCc1cn[c]c(CN)c1 + hydrogen atom, [H]", "bond_dissociation_enthalpy_kcal_per_mol": 107.1}
{"bond": "C-H", "radicals_formed": "CCc1[c]ncc(CN)c1 + hydrogen atom, [H]", "bond_dissociation_enthalpy_kcal_per_mol": 106.8}
{"bond": "C-C", "radicals_formed": "ethyl radical, [CH2]C + NCc1c[c]cnc1", "bond_dissociation_enthalpy_kcal_per_mol": 102.6}
{"bond": "C-H", "radicals_formed": "[CH2]Cc1cncc(CN)c1 + hydrogen atom, [H]", "bond_dissociation_enthalpy_kcal_per_mol": 101.8}
{"bond": "N-H", "radicals_formed": "CCc1cncc(C[NH])c1 + hydrogen atom, [H]", "bond_dissociation_enthalpy_kcal_per_mol": 100.2}
{"bond": "C-C", "radicals_formed": "CCc1c[c]cnc1 + [CH2]N", "bond_dissociation_enthalpy_kcal_per_mol": 95.7}
{"bond": "C-H", "radicals_formed": "C[CH]c1cncc(CN)c1 + hydrogen atom, [H]", "bond_dissociation_enthalpy_kcal_per_mol": 87.8}
{"bond": "C-H", "radicals_formed": "CCc1cncc([CH]N)c1 + hydrogen atom, [H]", "bond_dissociation_enthalpy_kcal_per_mol": 80.2}
{"bond": "C-C", "radicals_formed": "methyl radical, [CH3] + [CH2]c1cncc(CN)c1", "bond_dissociation_enthalpy_kcal_per_mol": 77.9}
{"bond": "C-N", "radicals_formed": "[CH2]c1cncc(CC)c1 + amino radical, [NH2]", "bond_dissociation_enthalpy_kcal_per_mol": 73.5}

## CCc1cncc(Cc2ccccc2)c1

{"bond": "C-H", "radicals_formed": "CCc1cncc(Cc2cc[c]cc2)c1 + hydrogen atom, [H]", "bond_dissociation_enthalpy_kcal_per_mol": 112.9}
{"bond": "C-H", "radicals_formed": "CCc1cncc(Cc2[c]cccc2)c1 + hydrogen atom, [H]", "bond_dissociation_enthalpy_kcal_per_mol": 112.6}
{"bond": "C-H", "radicals_formed": "CCc1cncc(Cc2c[c]ccc2)c1 + hydrogen atom, [H]", "bond_dissociation_enthalpy_kcal_per_mol": 112.5}
{"bond": "C-H", "radicals_formed": "CCc1[c]c(Cc2ccccc2)cnc1 + hydrogen atom, [H]", "bond_dissociation_enthalpy_kcal_per_mol": 112.0}
{"bond": "C-H", "radicals_formed": "CCc1[c]ncc(Cc2ccccc2)c1 + hydrogen atom, [H]", "bond_dissociation_enthalpy_kcal_per_mol": 106.9}
{"bond": "C-H", "radicals_formed": "CCc1cn[c]c(Cc2ccccc2)c1 + hydrogen atom, [H]", "bond_dissociation_enthalpy_kcal_per_mol": 106.9}
{"bond": "C-C", "radicals_formed": "ethyl radical, [CH2]C + [c]1cncc(Cc2ccccc2)c1", "bond_dissociation_enthalpy_kcal_per_mol": 102.8}
{"bond": "C-H", "radicals_formed": "[CH2]Cc1cncc(Cc2ccccc2)c1 + hydrogen atom, [H]", "bond_dissociation_enthalpy_kcal_per_mol": 101.7}
{"bond": "C-C", "radicals_formed": "CCc1c[c]cnc1 + benzyl radical, [CH2]c1ccccc1", "bond_dissociation_enthalpy_kcal_per_mol": 91.2}
{"bond": "C-C", "radicals_formed": "[CH2]c1cncc(CC)c1 + phenyl radical, [c]1ccccc1", "bond_dissociation_enthalpy_kcal_per_mol": 90.9}
{"bond": "C-H", "radicals_formed": "C[CH]c1cncc(Cc2ccccc2)c1 + hydrogen atom, [H]", "bond_dissociation_enthalpy_kcal_per_mol": 87.4}
{"bond": "C-H", "radicals_formed": "CCc1cncc([CH]c2ccccc2)c1 + hydrogen atom, [H]", "bond_dissociation_enthalpy_kcal_per_mol": 83.1}
{"bond": "C-C", "radicals_formed": "methyl radical, [CH3] + [CH2]c1cncc(Cc2ccccc2)c1", "bond_dissociation_enthalpy_kcal_per_mol": 77.9}

## CCc1cncc(N)c1

{"bond": "C-H", "radicals_formed": "CCc1[c]c(N)cnc1 + hydrogen atom, [H]", "bond_dissociation_enthalpy_kcal_per_mol": 112.4}
{"bond": "C-H", "radicals_formed": "CCc1[c]ncc(N)c1 + hydrogen atom, [H]", "bond_dissociation_enthalpy_kcal_per_mol": 107.8}
{"bond": "C-H", "radicals_formed": "CCc1cn[c]c(N)c1 + hydrogen atom, [H]", "bond_dissociation_enthalpy_kcal_per_mol": 106.5}
{"bond": "C-N", "radicals_formed": "CCc1c[c]cnc1 + amino radical, [NH2]", "bond_dissociation_enthalpy_kcal_per_mol": 103.9}
{"bond": "C-C", "radicals_formed": "ethyl radical, [CH2]C + Nc1c[c]cnc1", "bond_dissociation_enthalpy_kcal_per_mol": 102.4}
{"bond": "C-H", "radicals_formed": "[CH2]Cc1cncc(N)c1 + hydrogen atom, [H]", "bond_dissociation_enthalpy_kcal_per_mol": 101.8}
{"bond": "N-H", "radicals_formed": "CCc1cncc([NH])c1 + hydrogen atom, [H]", "bond_dissociation_enthalpy_kcal_per_mol": 90.9}
{"bond": "C-H", "radicals_formed": "C[CH]c1cncc(N)c1 + hydrogen atom, [H]", "bond_dissociation_enthalpy_kcal_per_mol": 87.3}
{"bond": "C-C", "radicals_formed": "methyl radical, [CH3] + [CH2]c1cncc(N)c1", "bond_dissociation_enthalpy_kcal_per_mol": 77.7}

## CCc1cncc(SC)c1

{"bond": "C-H", "radicals_formed": "CCc1[c]c(SC)cnc1 + hydrogen atom, [H]", "bond_dissociation_enthalpy_kcal_per_mol": 111.4}
{"bond": "C-H", "radicals_formed": "CCc1[c]ncc(SC)c1 + hydrogen atom, [H]", "bond_dissociation_enthalpy_kcal_per_mol": 107.2}
{"bond": "C-H", "radicals_formed": "CCc1cn[c]c(SC)c1 + hydrogen atom, [H]", "bond_dissociation_enthalpy_kcal_per_mol": 106.3}
{"bond": "C-C", "radicals_formed": "ethyl radical, [CH2]C + CSc1c[c]cnc1", "bond_dissociation_enthalpy_kcal_per_mol": 102.8}
{"bond": "C-H", "radicals_formed": "[CH2]Cc1cncc(SC)c1 + hydrogen atom, [H]", "bond_dissociation_enthalpy_kcal_per_mol": 101.8}
{"bond": "C-H", "radicals_formed": "[CH2]Sc1cncc(CC)c1 + hydrogen atom, [H]", "bond_dissociation_enthalpy_kcal_per_mol": 94.2}
{"bond": "C-H", "radicals_formed": "C[CH]c1cncc(SC)c1 + hydrogen atom, [H]", "bond_dissociation_enthalpy_kcal_per_mol": 87.5}
{"bond": "C-S", "radicals_formed": "CCc1c[c]cnc1 + C[S]", "bond_dissociation_enthalpy_kcal_per_mol": 86.3}
{"bond": "C-C", "radicals_formed": "methyl radical, [CH3] + [CH2]c1cncc(SC)c1", "bond_dissociation_enthalpy_kcal_per_mol": 78.1}
{"bond": "C-S", "radicals_formed": "CCc1cncc([S])c1 + methyl radical, [CH3]", "bond_dissociation_enthalpy_kcal_per_mol": 67.3}

## CCc1cncc([N+](=O)[O-])c1

{"bond": "C-H", "radicals_formed": "CCc1[c]c([N+](=O)[O-])cnc1 + hydrogen atom, [H]", "bond_dissociation_enthalpy_kcal_per_mol": 114.9}
{"bond": "C-H", "radicals_formed": "CCc1cn[c]c([N+](=O)[O-])c1 + hydrogen atom, [H]", "bond_dissociation_enthalpy_kcal_per_mol": 109.4}
{"bond": "C-H", "radicals_formed": "CCc1[c]ncc([N+](=O)[O-])c1 + hydrogen atom, [H]", "bond_dissociation_enthalpy_kcal_per_mol": 107.8}
{"bond": "C-C", "radicals_formed": "ethyl radical, [CH2]C + O=[N+]([O-])c1c[c]cnc1", "bond_dissociation_enthalpy_kcal_per_mol": 104.2}
{"bond": "C-H", "radicals_formed": "[CH2]Cc1cncc([N+](=O)[O-])c1 + hydrogen atom, [H]", "bond_dissociation_enthalpy_kcal_per_mol": 101.9}
{"bond": "C-H", "radicals_formed": "C[CH]c1cncc([N+](=O)[O-])c1 + hydrogen atom, [H]", "bond_dissociation_enthalpy_kcal_per_mol": 88.0}
{"bond": "C-C", "radicals_formed": "methyl radical, [CH3] + [CH2]c1cncc([N+](=O)[O-])c1", "bond_dissociation_enthalpy_kcal_per_mol": 78.5}
{"bond": "C-N", "radicals_formed": "CCc1c[c]cnc1 + O=[N+][O-]", "bond_dissociation_enthalpy_kcal_per_mol": 72.1}

## CN(C)c1cncc(-c2ccccc2)c1

{"bond": "C-C", "radicals_formed": "CN(C)c1c[c]cnc1 + phenyl radical, [c]1ccccc1", "bond_dissociation_enthalpy_kcal_per_mol": 117.9}
{"bond": "C-H", "radicals_formed": "CN(C)c1cncc(-c2cc[c]cc2)c1 + hydrogen atom, [H]", "bond_dissociation_enthalpy_kcal_per_mol": 112.9}
{"bond": "C-H", "radicals_formed": "CN(C)c1cncc(-c2c[c]ccc2)c1 + hydrogen atom, [H]", "bond_dissociation_enthalpy_kcal_per_mol": 112.5}
{"bond": "C-H", "radicals_formed": "CN(C)c1cncc(-c2[c]cccc2)c1 + hydrogen atom, [H]", "bond_dissociation_enthalpy_kcal_per_mol": 112.4}
{"bond": "C-H", "radicals_formed": "CN(C)c1[c]c(-c2ccccc2)cnc1 + hydrogen atom, [H]", "bond_dissociation_enthalpy_kcal_per_mol": 110.9}
{"bond": "C-H", "radicals_formed": "CN(C)c1cn[c]c(-c2ccccc2)c1 + hydrogen atom, [H]", "bond_dissociation_enthalpy_kcal_per_mol": 107.6}
{"bond": "C-H", "radicals_formed": "CN(C)c1[c]ncc(-c2ccccc2)c1 + hydrogen atom, [H]", "bond_dissociation_enthalpy_kcal_per_mol": 104.7}
{"bond": "C-N", "radicals_formed": "C[N]C + [c]1cncc(-c2ccccc2)c1", "bond_dissociation_enthalpy_kcal_per_mol": 94.8}
{"bond": "C-H", "radicals_formed": "[CH2]N(C)c1cncc(-c2ccccc2)c1 + hydrogen atom, [H]", "bond_dissociation_enthalpy_kcal_per_mol": 90.3}
{"bond": "C-N", "radicals_formed": "methyl radical, [CH3] + C[N]c1cncc(-c2ccccc2)c1", "bond_dissociation_enthalpy_kcal_per_mol": 70.1}

## CN(C)c1cncc(Br)c1

{"bond": "C-H", "radicals_formed": "CN(C)c1[c]c(Br)cnc1 + hydrogen atom, [H]", "bond_dissociation_enthalpy_kcal_per_mol": 112.3}
{"bond": "C-H", "radicals_formed": "CN(C)c1cn[c]c(Br)c1 + hydrogen atom, [H]", "bond_dissociation_enthalpy_kcal_per_mol": 109.6}
{"bond": "C-H", "radicals_formed": "CN(C)c1[c]ncc(Br)c1 + hydrogen atom, [H]", "bond_dissociation_enthalpy_kcal_per_mol": 105.0}
{"bond": "C-N", "radicals_formed": "C[N]C + Brc1c[c]cnc1", "bond_dissociation_enthalpy_kcal_per_mol": 95.4}
{"bond": "C-H", "radicals_formed": "[CH2]N(C)c1cncc(Br)c1 + hydrogen atom, [H]", "bond_dissociation_enthalpy_kcal_per_mol": 90.6}
{"bond": "C-Br", "radicals_formed": "CN(C)c1c[c]cnc1 + bromine atom, [Br]", "bond_dissociation_enthalpy_kcal_per_mol": 81.8}
{"bond": "C-N", "radicals_formed": "methyl radical, [CH3] + C[N]c1cncc(Br)c1", "bond_dissociation_enthalpy_kcal_per_mol": 70.8}